## Bond strengths, computed (isolated molecules, 298.15 K, some bonds left out, ±0.5 kcal/mol)

### NCCC(O)CC(=O)O

| bond | radicals formed | bond dissociation enthalpy (kcal/mol) |
| --- | --- | --- |
| O-H | NCCC(O)CC([O])=O + hydrogen atom ([H]) | 110.7 |
| O-H | NCCC([O])CC(=O)O + hydrogen atom ([H]) | 110.5 |
| C-O | NCCC(O)C[C]=O + hydroxyl radical ([OH]) | 110.4 |
| C-H | NC[CH]C(O)CC(=O)O + hydrogen atom ([H]) | 101.2 |
| N-H | [NH]CCC(O)CC(=O)O + hydrogen atom ([H]) | 101.1 |
| C-O | NCC[CH]CC(=O)O + hydroxyl radical ([OH]) | 98.7 |
| C-H | NCCC(O)[CH]C(=O)O + hydrogen atom ([H]) | 96.0 |
| C-C | [CH2]C(O)CCN + O=[C]O | 95.4 |
| C-H | N[CH]CC(O)CC(=O)O + hydrogen atom ([H]) | 93.8 |
| C-H | NCC[C](O)CC(=O)O + hydrogen atom ([H]) | 93.6 |
| C-C | [CH2]CN + O=C(O)C[CH]O | 89.4 |
| C-N | amino radical ([NH2]) + [CH2]CC(O)CC(=O)O | 88.0 |
| C-C | [CH2]N + [CH2]C(O)CC(=O)O | 85.7 |
| C-C | NCC[CH]O + [CH2]C(=O)O | 83.0 |

### NCCC(O)CC1CC1

| bond | radicals formed | bond dissociation enthalpy (kcal/mol) |
| --- | --- | --- |
| C-H | NCCC(O)CC1[CH]C1 + hydrogen atom ([H]) | 108.7 |
| O-H | NCCC([O])CC1CC1 + hydrogen atom ([H]) | 107.6 |
| C-H | NCCC(O)C[C]1CC1 + hydrogen atom ([H]) | 105.4 |
| C-H | NC[CH]C(O)CC1CC1 + hydrogen atom ([H]) | 100.8 |
| N-H | [NH]CCC(O)CC1CC1 + hydrogen atom ([H]) | 100.4 |
| C-C | [CH2]C(O)CCN + [CH]1CC1 | 99.0 |
| C-O | NCC[CH]CC1CC1 + hydroxyl radical ([OH]) | 98.8 |
| C-H | NCCC(O)[CH]C1CC1 + hydrogen atom ([H]) | 97.8 |
| C-H | NCC[C](O)CC1CC1 + hydrogen atom ([H]) | 92.7 |
| C-H | N[CH]CC(O)CC1CC1 + hydrogen atom ([H]) | 92.6 |
| C-C | [CH2]CN + O[CH]CC1CC1 | 88.8 |
| C-N | amino radical ([NH2]) + [CH2]CC(O)CC1CC1 | 87.6 |
| C-C | [CH2]N + [CH2]C(O)CC1CC1 | 85.3 |
| C-C | NCC[CH]O + [CH2]C1CC1 | 81.7 |

### NCCC(O)CF

| bond | radicals formed | bond dissociation enthalpy (kcal/mol) |
| --- | --- | --- |
| C-F | [CH2]C(O)CCN + fluorine atom ([F]) | 113.8 |
| O-H | NCCC([O])CF + hydrogen atom ([H]) | 109.5 |
| C-H | NC[CH]C(O)CF + hydrogen atom ([H]) | 101.2 |
| C-H | NCCC(O)[CH]F + hydrogen atom ([H]) | 100.8 |
| N-H | [NH]CCC(O)CF + hydrogen atom ([H]) | 100.5 |
| C-O | NCC[CH]CF + hydroxyl radical ([OH]) | 98.7 |
| C-H | N[CH]CC(O)CF + hydrogen atom ([H]) | 94.7 |
| C-H | NCC[C](O)CF + hydrogen atom ([H]) | 92.3 |
| C-C | [CH2]CN + O[CH]CF | 89.6 |
| C-N | amino radical ([NH2]) + [CH2]CC(O)CF | 88.2 |
| C-C | NCC[CH]O + [CH2]F | 87.3 |
| C-C | [CH2]N + [CH2]C(O)CF | 85.5 |

### NCCC(O)CN

| bond | radicals formed | bond dissociation enthalpy (kcal/mol) |
| --- | --- | --- |
| O-H | NCCC([O])CN + hydrogen atom ([H]) | 108.6 |
| C-H | NC[CH]C(O)CN + hydrogen atom ([H]) | 101.1 |
| N-H | [NH]CCC(O)CN + hydrogen atom ([H]) | 100.5 |
| N-H | [NH]CC(O)CCN + hydrogen atom ([H]) | 100.1 |
| C-O | NC[CH]CCN + hydroxyl radical ([OH]) | 99.9 |
| C-H | NCC[C](O)CN + hydrogen atom ([H]) | 92.9 |
| C-H | N[CH]C(O)CCN + hydrogen atom ([H]) | 92.3 |
| C-H | N[CH]CC(O)CN + hydrogen atom ([H]) | 91.6 |
| C-N | [CH2]C(O)CCN + amino radical ([NH2]) | 87.5 |
| C-C | [CH2]CN + NC[CH]O | 87.4 |
| C-N | amino radical ([NH2]) + [CH2]CC(O)CN | 86.9 |
| C-C | [CH2]N + [CH2]C(O)CN | 84.5 |
| C-C | NCC[CH]O + [CH2]N | 78.7 |

### NCCC(O)COO

| bond | radicals formed | bond dissociation enthalpy (kcal/mol) |
| --- | --- | --- |
| O-H | NCCC([O])COO + hydrogen atom ([H]) | 104.9 |
| N-H | [NH]CCC(O)COO + hydrogen atom ([H]) | 100.4 |
| C-H | NC[CH]C(O)COO + hydrogen atom ([H]) | 99.3 |
| C-O | NCC[CH]COO + hydroxyl radical ([OH]) | 93.9 |
| C-H | NCC[C](O)COO + hydrogen atom ([H]) | 92.4 |
| C-H | N[CH]CC(O)COO + hydrogen atom ([H]) | 92.3 |
| C-C | [CH2]CN + O[CH]COO | 88.7 |
| C-N | amino radical ([NH2]) + [CH2]CC(O)COO | 87.3 |
| O-H | NCCC(O)CO[O] + hydrogen atom ([H]) | 85.3 |
| C-C | [CH2]N + [CH2]C(O)COO | 84.8 |
| C-O | [CH2]C(O)CCN + [O]O | 71.0 |
| O-O | NCCC(O)C[O] + hydroxyl radical ([OH]) | 43.4 |

### NCCC(O)CS

| bond | radicals formed | bond dissociation enthalpy (kcal/mol) |
| --- | --- | --- |
| O-H | NCCC([O])CS + hydrogen atom ([H]) | 109.6 |
| C-H | NC[CH]C(O)CS + hydrogen atom ([H]) | 100.9 |
| N-H | [NH]CCC(O)CS + hydrogen atom ([H]) | 100.7 |
| C-O | NCC[CH]CS + hydroxyl radical ([OH]) | 98.6 |
| C-H | NCCC(O)[CH]S + hydrogen atom ([H]) | 94.0 |
| C-H | N[CH]CC(O)CS + hydrogen atom ([H]) | 93.4 |
| C-H | NCC[C](O)CS + hydrogen atom ([H]) | 90.3 |
| C-C | [CH2]CN + O[CH]CS | 88.5 |
| C-N | amino radical ([NH2]) + [CH2]CC(O)CS | 87.7 |
| S-H | NCCC(O)C[S] + hydrogen atom ([H]) | 87.1 |
| C-C | [CH2]N + [CH2]C(O)CS | 85.3 |
| C-C | NCC[CH]O + [CH2]S | 79.8 |
| C-S | [CH2]C(O)CCN + sulfanyl radical ([SH]) | 76.6 |

### NCCC(O)C[N+](=O)[O-]

| bond | radicals formed | bond dissociation enthalpy (kcal/mol) |
| --- | --- | --- |
| O-H | NCCC([O])C[N+](=O)[O-] + hydrogen atom ([H]) | 109.1 |
| C-H | NC[CH]C(O)C[N+](=O)[O-] + hydrogen atom ([H]) | 101.4 |
| N-H | [NH]CCC(O)C[N+](=O)[O-] + hydrogen atom ([H]) | 100.7 |
| C-O | NCC[CH]C[N+](=O)[O-] + hydroxyl radical ([OH]) | 98.0 |
| C-H | NCCC(O)[CH][N+](=O)[O-] + hydrogen atom ([H]) | 97.6 |
| C-H | N[CH]CC(O)C[N+](=O)[O-] + hydrogen atom ([H]) | 93.4 |
| C-H | NCC[C](O)C[N+](=O)[O-] + hydrogen atom ([H]) | 90.8 |
| C-C | [CH2]CN + O=[N+]([O-])C[CH]O | 88.6 |
| C-N | amino radical ([NH2]) + [CH2]CC(O)C[N+](=O)[O-] | 88.4 |
| C-C | NCC[CH]O + [CH2][N+](=O)[O-] | 86.3 |
| C-C | [CH2]N + [CH2]C(O)C[N+](=O)[O-] | 85.8 |
| C-N | [CH2]C(O)CCN + O=[N+][O-] | 63.0 |

### O=C(CC(O)CF)OO

| bond | radicals formed | bond dissociation enthalpy (kcal/mol) |
| --- | --- | --- |
| C-F | [CH2]C(O)CC(=O)OO + fluorine atom ([F]) | 112.3 |
| O-H | [O]C(CF)CC(=O)OO + hydrogen atom ([H]) | 108.8 |
| C-H | O=C(CC(O)[CH]F)OO + hydrogen atom ([H]) | 101.7 |
| C-H | O=C([CH]C(O)CF)OO + hydrogen atom ([H]) | 97.0 |
| O-H | [O]OC(=O)CC(O)CF + hydrogen atom ([H]) | 96.9 |
| C-O | O=C(C[CH]CF)OO + hydroxyl radical ([OH]) | 96.8 |
| C-H | O=C(C[C](O)CF)OO + hydrogen atom ([H]) | 92.8 |
| C-C | O=C(C[CH]O)OO + [CH2]F | 87.5 |
| C-C | [CH2]C(=O)OO + O[CH]CF | 82.9 |
| C-O | O=[C]CC(O)CF + [O]O | 82.4 |
| O-O | [O]C(=O)CC(O)CF + hydroxyl radical ([OH]) | 46.4 |